**Conformers of CC(C)(C)[C@H]1CN(N)CCO1, computed (isolated molecules, atoms numbered as in the SMILES, hydrogens last, from a machine-learned potential, ±0.1 kcal/mol)**

conformer: shape | ΔE (kcal/mol)
- 1: C1-C2-C5-C6 60°; C6-N7-N8-H24 40°; C2 on C5 equatorial; N8 on N7 equatorial | 0.00
- 2: C1-C2-C5-C6 -63°; C6-N7-N8-H24 -163°; C2 on C5 equatorial; N8 on N7 equatorial | 0.05
- 3: C1-C2-C5-C6 -62°; C6-N7-N8-H24 -68°; C2 on C5 equatorial; N8 on N7 equatorial | 2.50
- 4: C1-C2-C5-C6 60°; C6-N7-N8-H24 84°; C2 on C5 equatorial; N8 on N7 axial | 3.32
- 5: C1-C2-C5-C6 179°; C6-N7-N8-H24 174°; C2 on C5 equatorial; N8 on N7 axial | 5.31